**Computed torsional energies of O=C(Cl)Cc1ccccc1 (gas phase, the rest relaxed at each angle, atoms numbered as in the SMILES, hydrogens last, machine-learned potential, ±0.4 kJ/mol)**

{"o1_c2_c4_c5_angle_degrees": -120, "energy_kj_per_mol": 0.7}
{"o1_c2_c4_c5_angle_degrees": -60, "energy_kj_per_mol": 5.1}
{"o1_c2_c4_c5_angle_degrees": 0, "energy_kj_per_mol": 1.2}
{"o1_c2_c4_c5_angle_degrees": 60, "energy_kj_per_mol": 5.1}
{"o1_c2_c4_c5_angle_degrees": 120, "energy_kj_per_mol": 0.7}
{"o1_c2_c4_c5_angle_degrees": 180, "energy_kj_per_mol": 8.1}